# Calculated conformers of Fc1cnnc(N[C@H]([C@@H]2CC[C@@H](OC(F)(F)F)S2)C(F)(F)F)c1 (gas phase, atoms numbered as in the SMILES, hydrogens last, ±0.004 eV)

conformer: shape, energy above the lowest (eV)
1: N5-C6-N7-C8 -9°; C6-N7-C8-C9 -107°; N7-C8-C9-C10 68°; C11-C12-O13-C14 -155°; C12-O13-C14-F15 -175°, 0.000
2: N5-C6-N7-C8 11°; C6-N7-C8-C9 -138°; N7-C8-C9-C10 68°; C11-C12-O13-C14 -155°; C12-O13-C14-F15 65°, 0.012
3: N5-C6-N7-C8 144°; C6-N7-C8-C9 -109°; N7-C8-C9-C10 69°; C11-C12-O13-C14 -151°; C12-O13-C14-F15 65°, 0.013
4: N5-C6-N7-C8 12°; C6-N7-C8-C9 -145°; N7-C8-C9-C10 172°; C11-C12-O13-C14 -101°; C12-O13-C14-F15 56°, 0.128